Calculated reaction thermochemistry (gas phase, 298.15 K, ±0.6 kcal/mol)

reaction                                                                                             reaction enthalpy (kcal/mol)  Gibbs energy of reaction (kcal/mol)
C#CCCC(=O)C=[N+]=[N-] + O (water) -> C#CCCC(=O)CO + N#N (nitrogen)                                   -50.9                         -50.6
C#CCCC(=O)C=[N+]=[N-] + [H][H] (hydrogen) -> C#CCCC(O)C=[N+]=[N-]                                    -6.5                          2.2
C=CCC(=O)C=[N+]=[N-] + O (water) -> CC(O)CC(=O)C=[N+]=[N-]                                           -15.3                         -3.7
C=CCC(=O)C=[N+]=[N-] + C (methane) -> C=CCC (1-butene) + [N-]=[N+]=CC=O                              9.0                           6.8
C=CCCC(=O)C=[N+]=[N-] + BrBr (bromine) -> [N-]=[N+]=CC(=O)CCC(Br)CBr                                 -29.9                         -18.4
C=CCCC(=O)C=[N+]=[N-] + C (methane) -> C=CC (propene) + CCC(=O)C=[N+]=[N-]                           1.4                           -1.2
CC#CCC(=O)C=[N+]=[N-] + [H][H] (hydrogen) -> CC=CCC(=O)C=[N+]=[N-]                                   -37.0                         -27.4
CC#CCC(=O)C=[N+]=[N-] + C#N (hydrogen cyanide) -> CC#CCC(O)(C#N)C=[N+]=[N-]                          0.3                           11.5
CC(=O)CC(=O)C=[N+]=[N-] + NO (hydroxylamine) -> CC(=O)CC(C=[N+]=[N-])=NO + O (water)                 -5.8                          -4.3
CC(=O)CC(=O)C=[N+]=[N-] + C (methane) -> CC=O (acetaldehyde) + CCC(=O)C=[N+]=[N-]                    8.4                           6.3
CC(=O)CCC(=O)C=[N+]=[N-] + CO (methanol) -> COC(C)(O)CCC(=O)C=[N+]=[N-]                              -8.1                          6.0
CC(=O)CCC(=O)C=[N+]=[N-] + ClCl (chlorine) -> CC(=O)CC(Cl)C(=O)C=[N+]=[N-] + Cl (hydrogen chloride)  -26.3                         -25.3